Electron affinities of radicals, computed (isolated molecules, 298.15 K, from a machine-learned potential, ±0.02 eV)

| radical | anion | electron affinity (eV) |
| --- | --- | --- |
| C=C[CH]C(=O)NCC(C)(C)C | C=C[CH-]C(=O)NCC(C)(C)C | 1.574 |
| C=CCC(=O)[N]CC(C)(C)C | C=CCC(=O)[N-]CC(C)(C)C | 2.848 |